# Electron affinities of radicals, calculated (gas phase, 298.15 K, ±0.4 kcal/mol)

| radical | anion | electron affinity (kcal/mol) |
| --- | --- | --- |
| N#C[CH]C(=O)CBr | N#C[CH-]C(=O)CBr | 74.3 |
| N#CCC(=O)[CH]Br | N#CCC(=O)[CH-]Br | 61.2 |
| N#C[CH]C(=O)CCO | N#C[CH-]C(=O)CCO | 74.7 |
| N#CCC(=O)[CH]CO | N#CCC(=O)[CH-]CO | 62.9 |
| N#CCC(=O)CC[O] | N#CCC(=O)CC[O-] | 67.7 |
| N#C[CH]C(=O)CF | N#C[CH-]C(=O)CF | 72.3 |
| N#CCC(=O)[CH]F | N#CCC(=O)[CH-]F | 54.4 |